Reaction energies, computed (isolated molecules, 298.15 K, from a machine-learned potential, ±2 kJ/mol):

| reaction | type | reaction enthalpy (kJ/mol) | ΔG (kJ/mol) | log10 K |
| --- | --- | --- | --- | --- |
| C=CC(Cl)OC=N + C (methane) → C=C (ethylene) + CC(Cl)OC=N | exchange of groups with methane | 15.1 | 12.2 | -2.1 |
| C=CC(Cl)OC=N + O (water) → N=COC(Cl)CCO | addition of water to the C=C bond | -53.5 | -1.7 | 0.3 |
| C=CC1=CC1 + C=CC=C (1,3-butadiene) → C1=CCC(C2=CC2)CC1 | Diels-Alder reaction with 1,3-butadiene | -151.5 | -92.4 | 16.2 |
| C=CC1=CC1 + C (methane) → C=C (ethylene) + CC1=CC1 | exchange of groups with methane | 33.7 | 29.0 | -5.1 |
| C[SiH2]C=O + C#N (hydrogen cyanide) → C[SiH2]C(O)C#N | addition of hydrogen cyanide to the carbonyl group | -81.5 | -35.0 | 6.1 |
| C[SiH2]C=O + NO (hydroxylamine) → C[SiH2]C=NO + O (water) | oxime formation | -87.5 | -80.4 | 14.1 |
| C#CCC(C)Br + C (methane) → C#CCCBr + CC (ethane) | exchange of groups with methane | 24.5 | 19.8 | -3.5 |
| C#CCC(C)Br + ClCl (chlorine) → C#CCC(Br)CCl + Cl (hydrogen chloride) | chlorination of a saturated carbon | -113.8 | -111.4 | 19.5 |
| CC(Cl)C1CCC1 + ClCl (chlorine) → CC(Cl)C1CCC1Cl + Cl (hydrogen chloride) | chlorination of a saturated carbon | -134.4 | -131.9 | 23.1 |
| CC(Cl)C1CCC1 + [H][H] (hydrogen) → CCC(C)C(C)Cl | opening of the four-membered ring with hydrogen | -141.8 | -109.8 | 19.2 |
| CC(C)CC(C)C + ClCl (chlorine) → CC(C)C(Cl)C(C)C + Cl (hydrogen chloride) | chlorination of a saturated carbon | -130.8 | -128.1 | 22.4 |
| CC(C)CC(C)C + C (methane) → 2 CC(C)C (isobutane) | exchange of groups with methane | 7.2 | 2.2 | -0.4 |
| C=CCC1CCC(=O)N1 + Cl (hydrogen chloride) → CC(Cl)CC1CCC(=O)N1 | addition of hydrogen chloride to the C=C bond | -70.9 | -24.9 | 4.4 |
| C=CCC1CCC(=O)N1 + Br (hydrogen bromide) → O=C1CCC(CCCBr)N1 | addition of hydrogen bromide to the C=C bond | -66.7 | -21.2 | 3.7 |
| CCC(=O)C(=O)O + CN (methylamine) → CCC(=O)C(=O)NC + O (water) | condensation of the acid with methylamine | -45.9 | -44.8 | 7.9 |
| CCC(=O)C(=O)O → CCC=O (propanal) + O=C=O (carbon dioxide) | loss of carbon dioxide | -25.9 | -70.5 | 12.4 |
| NCC=CC(=O)O + CO (methanol) → COC(=O)C=CCN + O (water) | esterification with methanol | -21.1 | -16.1 | 2.8 |
| NCC=CC(=O)O + C (methane) → C=CCN + CC(=O)O (acetic acid) | exchange of groups with methane | 22.1 | 12.5 | -2.2 |
| CS(=O)(=O)C1C=N1 + ClCl (chlorine) → CS(=O)(=O)C1(Cl)C=N1 + Cl (hydrogen chloride) | chlorination of a saturated carbon | -113.1 | -110.1 | 19.3 |
| CS(=O)(=O)C1C=N1 + [H][H] (hydrogen) → CS(=O)(=O)C1CN1 | hydrogenation of the C=N bond | -151.1 | -112.0 | 19.6 |
| CC=C(O)CCOC + Cl (hydrogen chloride) → COCCC(O)C(C)Cl | addition of hydrogen chloride to the C=C bond | -47.4 | 0.9 | -0.2 |
| CC=C(O)CCOC + ClCl (chlorine) → CC=C(O)CCOCCl + Cl (hydrogen chloride) | chlorination of a saturated carbon | -126.0 | -126.3 | 22.1 |
| CC(C#N)C(C)(C)C + O (water) → CC(C(N)=O)C(C)(C)C | addition of water to the C≡N bond | -63.9 | -16.9 | 3.0 |
| CC(C#N)C(C)(C)C + C (methane) → C#N (hydrogen cyanide) + CC(C)C(C)(C)C | exchange of groups with methane | 51.2 | 50.0 | -8.8 |